# Conformers, calculated (isolated molecules, atoms numbered as in the SMILES, hydrogens last, from a machine-learned potential, ±0.004 eV)

## C[P@](C/C=C/[C@H]1CN[C@@H]2CCCC[C@H]12)C1C[C@H]2CCCC[C@@H]2C1

| conformer | shape | ΔE (eV) |
| --- | --- | --- |
| 1 | C1-P2-C3-C4 69°; P2-C3-C4-C5 102°; C4-C5-C6-C7 117°; C1-P2-C15-C16 -77°; N8 on C9 axial; C6 on C14 equatorial; C16 on C17 equatorial; C23 on C22 equatorial | 0.000 |
| 2 | C1-P2-C3-C4 -58°; P2-C3-C4-C5 99°; C4-C5-C6-C7 118°; C1-P2-C15-C16 -77° | 0.039 |
| 3 | C1-P2-C3-C4 -58°; P2-C3-C4-C5 -114°; C4-C5-C6-C7 -122°; C1-P2-C15-C16 168° | 0.082 |
| 4 | C1-P2-C3-C4 73°; P2-C3-C4-C5 -113°; C4-C5-C6-C7 -131°; C1-P2-C15-C16 -76° | 0.106 |
| 5 | C1-P2-C3-C4 -56°; P2-C3-C4-C5 108°; C4-C5-C6-C7 -104°; C1-P2-C15-C16 -79° | 0.111 |

## C[P@](C/C=C/[C@@H]1CN[C@H]2CCCC[C@H]12)C1C[C@H]2CCCC[C@@H]2C1

| conformer | shape | ΔE (eV) |
| --- | --- | --- |
| 1 | C1-P2-C3-C4 -47°; P2-C3-C4-C5 -107°; C4-C5-C6-C7 13°; C1-P2-C15-C16 -72°; N8 on C9 equatorial; C6 on C14 equatorial; C16 on C17 equatorial; C23 on C22 equatorial | 0.000 |
| 2 | C1-P2-C3-C4 74°; P2-C3-C4-C5 -110°; C4-C5-C6-C7 -121°; C1-P2-C15-C16 -76°; N8 on C9 equatorial; C6 on C14 equatorial; C16 on C17 equatorial; C23 on C22 equatorial | 0.069 |
| 3 | C1-P2-C3-C4 73°; P2-C3-C4-C5 -110°; C4-C5-C6-C7 -123°; C1-P2-C15-C16 -76°; N8 on C9 equatorial; C6 on C14 equatorial; C16 on C17 equatorial; C23 on C22 equatorial | 0.070 |
| 4 | C1-P2-C3-C4 74°; P2-C3-C4-C5 -115°; C4-C5-C6-C7 9°; C1-P2-C15-C16 167°; N8 on C9 equatorial; C6 on C14 equatorial; C16 on C17 equatorial; C23 on C22 equatorial | 0.112 |
| 5 | C1-P2-C3-C4 72°; P2-C3-C4-C5 -115°; C4-C5-C6-C7 -124°; C1-P2-C15-C16 44°; N8 on C9 equatorial; C6 on C14 equatorial; C16 on C17 equatorial; C23 on C22 equatorial | 0.112 |